## Bond strengths (calculated, isolated molecules, 298.15 K, some bonds left out, ±0.6 kcal/mol)

### COCC(=O)C=CC(O)O

bond,radicals formed,bond dissociation enthalpy (kcal/mol)
C-H,COCC(=O)C=[C]C(O)O + [H] (hydrogen atom),108.5
C-H,COCC(=O)[C]=CC(O)O + [H] (hydrogen atom),107.9
O-H,COCC(=O)C=CC([O])O + [H] (hydrogen atom),106.8
C-C,[CH]=CC(=O)COC + O[CH]O,100.8
C-H,[CH2]OCC(=O)C=CC(O)O + [H] (hydrogen atom),96.4
C-C,COC[C]=O + [CH]=CC(O)O,95.7
C-O,[CH3] (methyl radical) + [O]CC(=O)C=CC(O)O,83.1
C-H,CO[CH]C(=O)C=CC(O)O + [H] (hydrogen atom),82.9
C-C,[CH2]OC + O=[C]C=CC(O)O,78.4
C-O,C[O] (methoxy radical) + [CH2]C(=O)C=CC(O)O,77.0
C-O,COCC(=O)C=C[CH]O + [OH] (hydroxyl radical),69.3

### COCC(=O)C=CCO

bond,radicals formed,bond dissociation enthalpy (kcal/mol)
C-H,COCC(=O)[C]=CCO + [H] (hydrogen atom),109.6
C-H,COCC(=O)C=[C]CO + [H] (hydrogen atom),106.3
O-H,COCC(=O)C=CC[O] + [H] (hydrogen atom),105.7
C-C,[CH]=CC(=O)COC + [CH2]O,98.3
C-H,[CH2]OCC(=O)C=CCO + [H] (hydrogen atom),97.1
C-C,COC[C]=O + [CH]=CCO,96.2
C-H,CO[CH]C(=O)C=CCO + [H] (hydrogen atom),83.2
C-O,[CH3] (methyl radical) + [O]CC(=O)C=CCO,82.9
C-C,[CH2]OC + O=[C]C=CCO,78.4
C-O,C[O] (methoxy radical) + [CH2]C(=O)C=CCO,77.9
C-O,[CH2]C=CC(=O)COC + [OH] (hydroxyl radical),75.5
C-H,COCC(=O)C=C[CH]O + [H] (hydrogen atom),66.4

### COCC(O)C=CC(=O)c1ccc(C#N)cc1

bond,radicals formed,bond dissociation enthalpy (kcal/mol)
C-C,COCC(O)C=CC(=O)c1cc[c]cc1 + [C]#N,132.0
C-H,COCC(O)C=CC(=O)c1c[c]c(C#N)cc1 + [H] (hydrogen atom),114.4
C-H,COCC(O)C=CC(=O)c1[c]cc(C#N)cc1 + [H] (hydrogen atom),112.6
C-H,COCC(O)[C]=CC(=O)c1ccc(C#N)cc1 + [H] (hydrogen atom),110.0
O-H,COCC([O])C=CC(=O)c1ccc(C#N)cc1 + [H] (hydrogen atom),106.9
C-C,COC[CH]O + [CH]=CC(=O)c1ccc(C#N)cc1,98.8
C-C,[CH]=CC(O)COC + N#Cc1ccc([C]=O)cc1,97.5
C-C,COCC(O)C=C[C]=O + N#Cc1cc[c]cc1,97.2
C-H,CO[CH]C(O)C=CC(=O)c1ccc(C#N)cc1 + [H] (hydrogen atom),96.6
C-H,[CH2]OCC(O)C=CC(=O)c1ccc(C#N)cc1 + [H] (hydrogen atom),96.5
C-O,C[O] (methoxy radical) + [CH2]C(O)C=CC(=O)c1ccc(C#N)cc1,87.2
C-O,[CH3] (methyl radical) + N#Cc1ccc(C(=O)C=CC(O)C[O])cc1,83.7
C-O,COC[CH]C=CC(=O)c1ccc(C#N)cc1 + [OH] (hydroxyl radical),80.4
C-H,COC[C](O)C=CC(=O)c1ccc(C#N)cc1 + [H] (hydrogen atom),74.8
C-C,[CH2]OC + N#Cc1ccc(C(=O)C=C[CH]O)cc1,56.2

### COc1ccc(C(=O)C=CC(O)OC(C)=O)cc1

bond,radicals formed,bond dissociation enthalpy (kcal/mol)
C-H,COc1[c]cc(C(=O)C=CC(O)OC(C)=O)cc1 + [H] (hydrogen atom),112.4
C-H,COc1ccc(C(=O)C=[C]C(O)OC(C)=O)cc1 + [H] (hydrogen atom),111.6
C-H,COc1c[c]c(C(=O)C=CC(O)OC(C)=O)cc1 + [H] (hydrogen atom),111.3
O-H,COc1ccc(C(=O)C=CC([O])OC(C)=O)cc1 + [H] (hydrogen atom),109.7
C-H,COc1ccc(C(=O)[C]=CC(O)OC(C)=O)cc1 + [H] (hydrogen atom),108.3
C-O,C[O] (methoxy radical) + CC(=O)OC(O)C=CC(=O)c1cc[c]cc1,103.0
C-C,[CH]=CC(=O)c1ccc(OC)cc1 + CC(=O)O[CH]O,101.4
C-O,COc1ccc(C(=O)C=CC([O])O)cc1 + C[C]=O (acetyl radical),100.6
C-C,COc1cc[c]cc1 + CC(=O)OC(O)C=C[C]=O,100.0
C-H,[CH2]C(=O)OC(O)C=CC(=O)c1ccc(OC)cc1 + [H] (hydrogen atom),98.4
C-H,[CH2]Oc1ccc(C(=O)C=CC(O)OC(C)=O)cc1 + [H] (hydrogen atom),98.0
C-C,COc1ccc([C]=O)cc1 + [CH]=CC(O)OC(C)=O,96.2
C-C,COc1ccc(C(=O)C=CC(O)O[C]=O)cc1 + [CH3] (methyl radical),95.3
C-O,COc1ccc(C(=O)C=C[CH]OC(C)=O)cc1 + [OH] (hydroxyl radical),82.4
C-H,COc1ccc(C(=O)C=C[C](O)OC(C)=O)cc1 + [H] (hydrogen atom),72.1
C-O,[CH3] (methyl radical) + CC(=O)OC(O)C=CC(=O)c1ccc([O])cc1,66.2
C-O,COc1ccc(C(=O)C=C[CH]O)cc1 + CC([O])=O,64.0